Tautomeric equilibria, calculated (isolated molecules, 298.15 K, ±0.2 to 0.5 kcal/mol)

tautomer A,tautomer B,ΔH (A to B) (kcal/mol),ΔG (A to B) (kcal/mol)
O=CC1=CN1,O=CC1C=N1,-33.5,-33.0
OC=C1C=N1,O=CC1C=N1,-21.8,-21.5
N=C(O)C1(Br)NC1(Cl)OCNN,NNCOC1(Cl)NC1(Br)C(N)=O,-13.0,-12.8